Acidities of CC(N)S (calculated, isolated molecules, 298.15 K, ±1.6 kJ/mol)

| ion formed | atom | deprotonation enthalpy (kJ/mol) |
| --- | --- | --- |
| CC(N)[S-] | S | 1467 |